**Bond lengths and angles of O=C(OCF)c1cccc(Cc2ccccc2)c1 (computed, gas phase, atoms numbered as in the SMILES, hydrogens last)**

bond,length (Å)
O1=C2,1.201
C2-O3,1.365
O3-C4,1.398
C4-F5,1.366
C2-C6,1.481
C6:C7,1.392
C7:C8,1.391
C8:C9,1.388
C9:C10,1.398
C10-C11,1.510
C11-C12,1.508
C12:C13,1.392
C13:C14,1.393
C14:C15,1.389
C15:C16,1.393
C16:C17,1.388
C10:C18,1.388
C18:C6,1.396
C17:C12,1.396

angle,value (degrees)
O1-C2-O3,122.9
O1-C2-C6,125.1
O3-C2-C6,112.0
C2-O3-C4,115.3
O3-C4-F5,109.3
C2-C6-C7,122.2
C2-C6-C18,117.5
C7-C6-C18,120.3
C6-C7-C8,119.2
C7-C8-C9,120.3
C8-C9-C10,120.9
C9-C10-C11,120.5
C9-C10-C18,118.6
C11-C10-C18,120.9